# Tautomers, computed (gas phase, 298.15 K, ±1.5 kJ/mol)

tautomer A,tautomer B,ΔH (A to B) (kJ/mol),ΔG (A to B) (kJ/mol)
O=NC(O)CC(=O)O,O=C(O)CC(=O)NO,-109.5,-110.1
O=NC(O)C=C(O)O,O=C(O)CC(=O)NO,-192.3,-194.2
O=C(O)CC(O)=NO,O=C(O)CC(=O)NO,-15.6,-14.7
O=C(C=C(O)O)NO,O=C(O)CC(=O)NO,-40.5,-44.9